Bond lengths and angles, computed (gas phase, atoms numbered as in the SMILES, hydrogens last)

COC[C@H](F)Cl

bond: length (Å)
C1-O2: 1.418
O2-C3: 1.403
C3-C4: 1.512
C4-F5: 1.366
C4-Cl6: 1.774

angle: value (degrees)
C1-O2-C3: 114.1
O2-C3-C4: 111.5
C3-C4-F5: 110.5
C3-C4-Cl6: 109.5
F5-C4-Cl6: 108.6

C1=C(C2CC2)C[C@H]1Cc1ccccc1

bond: length (Å)
C1=C2: 1.343
C2-C3: 1.463
C3-C4: 1.511
C4-C5: 1.496
C2-C6: 1.518
C6-C7: 1.565
C7-C8: 1.525
C8-C9: 1.503
C9:C10: 1.394
C10:C11: 1.391
C11:C12: 1.390
C12:C13: 1.392
C13:C14: 1.389
C7-C1: 1.514
C14:C9: 1.396
C5-C3: 1.511

angle: value (degrees)
C2-C1-C7: 94.3
C1-C2-C3: 135.0
C1-C2-C6: 94.0
C3-C2-C6: 131.0
C2-C3-C4: 119.1
C2-C3-C5: 118.9
C4-C3-C5: 59.4
C3-C4-C5: 60.3
C4-C5-C3: 60.3
C2-C6-C7: 85.8
C6-C7-C8: 115.5
C6-C7-C1: 85.8
C8-C7-C1: 116.5
C7-C8-C9: 112.1

NCOc1c(N)nnc(B(O)O)c1C(=O)NC(N)=O

bond: length (Å)
N1-C2: 1.407
C2-O3: 1.469
O3-C4: 1.362
C4:C5: 1.411
C5-N6: 1.371
C5:N7: 1.330
N7:N8: 1.328
N8:C9: 1.335
C9-B10: 1.575
B10-O11: 1.358
B10-O12: 1.352
C9:C13: 1.410
C13-C14: 1.503
C14=O15: 1.214
C14-N16: 1.368
N16-C17: 1.416
C17-N18: 1.345
C17=O19: 1.211
C13:C4: 1.372

angle: value (degrees)
N1-C2-O3: 111.1
C2-O3-C4: 113.0
O3-C4-C5: 119.9
O3-C4-C13: 122.7
C5-C4-C13: 117.3
C4-C5-N6: 119.8
C4-C5-N7: 122.6
N6-C5-N7: 117.5
C5-N7-N8: 119.4
N7-N8-C9: 121.6
N8-C9-B10: 112.8
N8-C9-C13: 121.0
B10-C9-C13: 126.2
C9-B10-O11: 119.2